Calculated positions (Å), relaxed molecules. Atoms in the order of the SMILES, hydrogens last

## CC/C=C/C=C\C=C\SC

24
CC/C=C/C=C\C=C\SC
C 1.90 -2.48 3.47
C 0.49 -2.01 3.09
C 0.22 -2.17 1.63
C -0.07 -1.16 0.80
C -0.31 -1.35 -0.62
C -0.61 -0.39 -1.52
C -0.72 1.03 -1.24
C -1.03 1.92 -2.20
S -1.32 3.61 -1.87
C -0.78 4.32 -3.44
H 2.65 -1.88 2.95
H 2.05 -3.52 3.18
H 2.07 -2.40 4.54
H 0.35 -0.97 3.38
H -0.24 -2.60 3.66
H 0.29 -3.18 1.23
H -0.13 -0.15 1.20
H -0.25 -2.37 -0.98
H -0.77 -0.69 -2.55
H -0.56 1.38 -0.23
H -1.19 1.60 -3.22
H 0.29 4.17 -3.58
H -1.34 3.88 -4.26
H -0.99 5.38 -3.39

## COC(=O)[C@H]1CCC[C@H](ON=O)C1

26
COC(=O)[C@H]1CCC[C@H](ON=O)C1
C -0.71 -3.28 2.46
O -0.53 -2.46 1.30
C -0.03 -1.24 1.54
O 0.26 -0.86 2.65
C 0.08 -0.43 0.28
C -1.32 -0.01 -0.19
C -1.22 0.82 -1.46
C -0.34 2.05 -1.25
C 1.04 1.65 -0.75
O 1.73 0.88 -1.76
N 2.43 1.75 -2.62
O 2.96 1.15 -3.48
C 0.97 0.78 0.50
H -1.39 -2.79 3.16
H 0.24 -3.45 2.95
H -1.14 -4.21 2.10
H 0.52 -1.08 -0.49
H -1.93 -0.90 -0.36
H -1.79 0.57 0.60
H -2.22 1.14 -1.78
H -0.80 0.21 -2.27
H -0.79 2.71 -0.51
H -0.23 2.62 -2.18
H 1.65 2.54 -0.55
H 1.98 0.48 0.79
H 0.57 1.38 1.31

## N[C@](O)(Br)Cc1ccncc1

20
N[C@](O)(Br)Cc1ccncc1
N -1.41 1.00 1.47
C -1.90 0.37 0.33
O -3.12 0.92 0.04
Br -2.28 -1.66 0.66
C -0.93 0.42 -0.85
C 0.47 -0.02 -0.53
C 1.41 0.87 -0.02
C 2.69 0.42 0.27
N 3.10 -0.83 0.08
C 2.20 -1.68 -0.42
C 0.89 -1.33 -0.74
H -0.52 0.63 1.77
H -2.08 0.99 2.22
H -3.57 0.35 -0.59
H -1.35 -0.17 -1.66
H -0.92 1.47 -1.15
H 1.14 1.91 0.15
H 3.43 1.11 0.68
H 2.54 -2.70 -0.58
H 0.21 -2.07 -1.14

## C=CC(=C)/C=C/c1ccc(F)cc1

24
C=CC(=C)/C=C/c1ccc(F)cc1
C -4.13 0.84 0.35
C -3.05 0.08 0.54
C -2.35 -0.64 -0.53
C -3.03 -1.33 -1.47
C -0.89 -0.63 -0.56
C -0.12 0.12 0.25
C 1.35 0.16 0.26
C 1.98 1.11 1.07
C 3.37 1.21 1.12
C 4.12 0.35 0.34
F 5.46 0.43 0.37
C 3.53 -0.61 -0.47
C 2.14 -0.69 -0.51
H -4.53 1.00 -0.64
H -4.63 1.32 1.18
H -2.65 -0.03 1.54
H -2.51 -1.84 -2.27
H -4.11 -1.38 -1.45
H -0.43 -1.26 -1.31
H -0.60 0.77 0.97
H 1.38 1.78 1.67
H 3.86 1.94 1.74
H 4.15 -1.27 -1.06
H 1.69 -1.45 -1.13

## FC(F)(F)OCSCC1CCC1

23
FC(F)(F)OCSCC1CCC1
F -3.67 -0.26 -2.55
C -3.18 -0.55 -1.36
F -4.12 -1.18 -0.65
F -2.93 0.61 -0.73
O -2.07 -1.29 -1.52
C -1.49 -1.75 -0.29
S 0.21 -2.19 -0.56
C 0.91 -0.56 -0.92
C 0.85 0.42 0.22
C 1.60 0.09 1.53
C 1.99 1.59 1.63
C 1.70 1.71 0.11
H -2.00 -2.65 0.04
H -1.58 -0.97 0.47
H 1.95 -0.77 -1.18
H 0.43 -0.17 -1.82
H -0.18 0.69 0.44
H 2.48 -0.53 1.32
H 1.04 -0.35 2.35
H 2.98 1.83 1.98
H 1.26 2.14 2.21
H 1.21 2.61 -0.25
H 2.60 1.53 -0.47

## CS/N=C\C=C/S

14
CS/N=C\C=C/S
C -1.04 -1.50 -2.87
S -0.37 -1.44 -1.21
N -0.45 0.23 -1.01
C -0.04 0.76 0.09
C 0.51 0.07 1.25
C 0.91 0.69 2.37
S 0.83 2.42 2.61
H -1.05 -2.55 -3.16
H -2.05 -1.10 -2.89
H -0.40 -0.94 -3.55
H -0.12 1.84 0.14
H 0.60 -1.01 1.21
H 1.31 0.12 3.19
H 1.36 2.41 3.84

## O=C1[C@H](Cl)CC[C@H]1[C@H]1CO1

19
O=C1[C@H](Cl)CC[C@H]1[C@H]1CO1
O 1.58 2.11 -0.09
C 0.56 1.48 -0.05
C -0.71 1.79 -0.83
Cl -1.67 2.90 0.20
C -1.39 0.44 -0.94
C -1.09 -0.25 0.39
C 0.34 0.18 0.74
C 1.42 -0.80 0.35
C 1.28 -2.24 0.51
O 1.14 -1.63 -0.78
H -0.51 2.31 -1.76
H -0.91 -0.12 -1.75
H -2.45 0.52 -1.16
H -1.19 -1.33 0.31
H -1.78 0.10 1.16
H 0.47 0.41 1.80
H 2.42 -0.38 0.35
H 2.16 -2.85 0.63
H 0.36 -2.65 0.92

## Nc1ccc(N)s1

13
Nc1ccc(N)s1
N -1.94 -0.14 1.84
C -0.95 0.00 0.85
C -1.07 0.34 -0.46
C 0.16 0.23 -1.18
C 1.20 -0.16 -0.39
N 2.57 -0.26 -0.70
S 0.69 -0.43 1.24
H -1.78 0.46 2.64
H -2.85 0.05 1.46
H -2.01 0.64 -0.90
H 0.27 0.44 -2.23
H 2.95 -1.17 -0.52
H 2.75 0.00 -1.66